**Electron affinities of radicals (computed, isolated molecules, 298.15 K, ±0.5 kcal/mol)**

| radical | anion | electron affinity (kcal/mol) |
| --- | --- | --- |
| [NH]N1CCC(Br)CC1=O | [NH-]N1CCC(Br)CC1=O | 27.4 |
| [NH]N1CCC(C(F)(F)F)CC1=O | [NH-]N1CCC(C(F)(F)F)CC1=O | 26.9 |
| NN1CCC(C(F)(F)F)[CH]C1=O | NN1CCC(C(F)(F)F)[CH-]C1=O | 47.2 |